**Effects of one substituent (calculated, isolated molecules, 298.15 K, ±0.5 kcal/mol)**

Bond dissociation enthalpy

substituent,molecule,product,bond dissociation enthalpy (kcal/mol)
difluoromethyl,FC(F)C(Br)CCc1cccs1,FC(F)C(Br)C[CH]c1cccs1 + [H],86.4
2-oxopropyl,CC(=O)CC(Br)CCc1cccs1,CC(=O)CC(Br)C[CH]c1cccs1 + [H],85.4
fluoromethyl,FCC(Br)CCc1cccs1,FCC(Br)C[CH]c1cccs1 + [H],86.9
4-fluorophenyl,Fc1ccc(C(Br)CCc2cccs2)cc1,Fc1ccc(C(Br)C[CH]c2cccs2)cc1 + [H],86.2
phenoxy,BrC(CCc1cccs1)Oc1ccccc1,BrC(C[CH]c1cccs1)Oc1ccccc1 + [H],86.0
H,BrCCCc1cccs1,BrCC[CH]c1cccs1 + [H],86.2

substituent,molecule,product,bond dissociation enthalpy (kcal/mol)
2-furyl,O=C(O)COCOCc1ccco1,[CH2]OCC(=O)O + [O]Cc1ccco1,91.4
carboxymethyl,O=C(O)CCOCOCC(=O)O,[O]CCC(=O)O + [CH2]OCC(=O)O,91.2
2-oxopropyl,CC(=O)CCOCOCC(=O)O,CC(=O)CC[O] + [CH2]OCC(=O)O,90.7
H,COCOCC(=O)O,C[O] + [CH2]OCC(=O)O,90.2
dimethylphosphino,CP(C)COCOCC(=O)O,CP(C)C[O] + [CH2]OCC(=O)O,82.8
trimethylsilyl,C[Si](C)(C)COCOCC(=O)O,C[Si](C)(C)C[O] + [CH2]OCC(=O)O,81.2

Deprotonation enthalpy

substituent,molecule,product,deprotonation enthalpy (kcal/mol)
dimethylamino,C#CCC(N)CN(C)C,C#CCC([NH-])CN(C)C,390.2
methoxy,C#CCC(N)COC,C#CCC([NH-])COC,387.7
acetyl,C#CCC(N)CC(C)=O,C#CCC([NH-])CC(C)=O,381.4
nitro,C#CCC(N)C[N+](=O)[O-],C#CCC([NH-])C[N+](=O)[O-],374.5
methyl,C#CCC(N)CC,C#CCC([NH-])CC,389.9
vinyl,C#CCC(N)CC=C,C#CCC([NH-])CC=C,388.7
aminomethyl,C#CCC(N)CCN,C#CCC([NH-])CCN,382.3
hydroxymethyl,C#CCC(N)CCO,C#CCC([NH-])CCO,373.2